Geometry (computed, isolated molecules, Å, at the energy minimum):

CC(=O)[C@@H]1C[C@@H](C(C)(C)C)CO1, C10H18O2:

30
CC(=O)[C@@H]1C[C@@H](C(C)(C)C)CO1
O 0.0198 2.1911 -0.5532
H -1.7123 -0.5412 -1.1100
H 0.6129 -3.4979 0.3985
H -1.4016 1.9926 -2.0090
H -1.4755 2.6339 1.6280
H 1.7903 1.1446 -0.5293
H -3.1902 3.0585 1.3746
C -1.1538 1.5522 -1.0403
H 1.3145 -1.1035 2.2596
H 2.4355 -2.2178 1.4732
H 2.4538 -0.7359 -1.3239
C -2.3553 1.8064 -0.1278
H 1.1334 1.5646 1.0598
H 1.1749 -1.7468 -2.0037
C 0.0999 -0.1007 0.0735
H -0.2764 -0.1165 -2.0653
C 1.8833 -1.2859 1.3462
C 0.0299 -2.5804 0.3087
C -2.2313 2.9042 0.8903
C 0.9549 -1.3769 0.1342
C -0.8167 0.0734 -1.1382
O -3.3624 1.1464 -0.2609
C 1.7971 -1.5827 -1.1246
H -0.6413 -2.6914 -0.5431
H 2.6106 -0.4810 1.2317
H -0.5786 -2.4775 1.2084
H 2.4269 -2.4644 -0.9999
H -1.8803 3.8193 0.4157
C 0.8735 1.2182 0.0595
H -0.5356 -0.1050 0.9674

Rotational constants (GHz): 1.677, 0.566, 0.522

CC(=O)[C@@H]1C[C@H](C)CO1, C7H12O2:

21
CC(=O)[C@@H]1C[C@H](C)CO1
H -0.9303 -0.4153 -2.3672
C -0.4381 -0.1126 -1.4449
C 1.8512 -1.2282 -1.5038
H 2.3607 -0.2690 -1.4007
H 0.1238 0.8107 -1.6331
H -0.2151 2.3704 0.5494
C -0.9629 -0.2852 0.8186
C -1.0211 0.8483 1.8261
O -1.4437 0.1189 -0.4617
O -1.0429 0.5946 3.0102
H 0.7582 -1.5445 1.2997
H 2.4730 -1.9911 -1.0380
C 0.4794 -1.1731 -0.8593
H -1.9462 2.4455 0.7729
C -1.0069 2.2519 1.2893
H -0.8730 2.9516 2.1080
H 1.7793 -1.4593 -2.5664
H 1.1763 0.0798 0.7450
H -0.0150 -2.1435 -0.9479
C 0.4811 -0.7535 0.6077
H -1.5877 -1.0963 1.1962

Rotational constants (GHz): 3.233, 1.038, 0.935

CC(=O)[C@@H]1C[C@@H](C=O)CO1, C7H10O3:

20
CC(=O)[C@@H]1C[C@@H](C=O)CO1
C 0.6838 -0.9074 -1.2649
H 2.0284 -2.6622 -1.1568
H -2.3469 0.2010 1.6182
H 1.7132 0.9945 -1.1771
C -1.0118 1.5315 0.6282
H 0.0181 1.1343 -1.6599
H -0.0694 -2.4466 0.1355
H -1.2719 1.0496 2.7005
O 0.1273 -0.5953 0.9621
C -1.8764 1.1668 1.8026
C 0.2784 0.7285 0.4506
H 1.0355 1.2177 1.0666
O 3.0782 -0.9637 -0.9680
H 0.2896 -1.1804 -2.2460
C -0.2268 -1.4064 -0.1450
H -2.6366 1.9284 1.9415
O -1.2882 2.4315 -0.1324
C 0.7139 0.6003 -1.0185
C 2.0411 -1.5566 -1.1216
H -1.2794 -1.2656 -0.4157

Rotational constants (GHz): 2.976, 0.845, 0.761